Bonds broken and formed, calculated (gas phase, 298.15 K, bond dissociation enthalpies in kJ/mol, ±3 kJ/mol)

Cc1cccc2ccc(C(C)C)cc12 + hydrogen chloride (Cl) → chloromethane (CCl) + CCc1ccc2cccc(C)c2c1; broken C-C in Cc1cccc2ccc(C(C)C)cc12 315.8, Cl-H in hydrogen chloride (Cl) 431.1; formed C-Cl in chloromethane (CCl) 349.7, C-H in CCc1ccc2cccc(C)c2c1 360.7; ΔH 746.9 - 710.4 = 36.5 kJ/mol